## Computed vibrations (isolated molecules, harmonic)

### CC#CCC(=O)O/N=C\c1ccc(OC)cc1, C13H13NO3

Harmonic vibrations (cm^-1): 18, 24, 33, 51, 74, 79, 88, 124, 160, 181, 193, 222, 246, 273, 306, 312, 362, 383, 420, 423, 458, 499, 520, 561, 595, 635, 668, 704, 739, 766, 807, 822, 849, 854, 932, 934, 957, 965, 989, 1001, 1029, 1057, 1060, 1079, 1144, 1170, 1182, 1193, 1206, 1213, 1226, 1259, 1297, 1335, 1342, 1344, 1380, 1420, 1456, 1462, 1480, 1492, 1493, 1508, 1517, 1552, 1617, 1656, 1676, 1841, 2326, 3027, 3045, 3051, 3097, 3118, 3120, 3124, 3153, 3163, 3178, 3199, 3224, 3257
Zero-point energy: 147.2 kcal/mol
Entropy at 298.15 K (vibrations below 60 cm^-1 counted as 60): 560.8 J/(mol K)
Rotational constants (GHz): 0.760, 0.257, 0.195

### CC#CCC(=O)O/N=C/c1ccccc1, C12H11NO2

Harmonic vibrations (cm^-1): 7, 21, 24, 59, 79, 85, 121, 177, 211, 229, 268, 289, 321, 368, 401, 408, 445, 518, 520, 580, 619, 627, 696, 704, 770, 814, 833, 862, 915, 935, 957, 980, 994, 1006, 1012, 1017, 1049, 1057, 1058, 1102, 1170, 1175, 1182, 1197, 1238, 1290, 1330, 1339, 1358, 1383, 1420, 1463, 1483, 1492, 1493, 1534, 1624, 1653, 1673, 1834, 2326, 3049, 3076, 3123, 3125, 3132, 3133, 3178, 3187, 3196, 3205, 3212
Zero-point energy: 126.4 kcal/mol
Entropy at 298.15 K (vibrations below 60 cm^-1 counted as 60): 515.0 J/(mol K)
Rotational constants (GHz): 0.926, 0.321, 0.258

### CC#CCC(=O)O/N=C\c1ccccc1, C12H11NO2

Harmonic vibrations (cm^-1): 22, 23, 33, 56, 63, 100, 127, 183, 193, 213, 266, 284, 362, 386, 410, 417, 458, 497, 562, 596, 625, 676, 703, 710, 774, 794, 831, 862, 929, 933, 956, 960, 988, 998, 1015, 1017, 1053, 1057, 1059, 1116, 1169, 1176, 1196, 1213, 1214, 1257, 1326, 1335, 1360, 1384, 1420, 1461, 1482, 1492, 1493, 1531, 1624, 1648, 1676, 1844, 2326, 3045, 3052, 3118, 3119, 3124, 3155, 3177, 3184, 3196, 3209, 3259
Zero-point energy: 126.6 kcal/mol
Entropy at 298.15 K (vibrations below 60 cm^-1 counted as 60): 513.0 J/(mol K)
Rotational constants (GHz): 0.815, 0.426, 0.286

### CC(=O)/C=N\OC(=O)C[C@@H]1CO1, C7H9NO4

Harmonic vibrations (cm^-1): 31, 40, 44, 65, 99, 128, 141, 194, 233, 266, 352, 369, 429, 444, 486, 608, 627, 663, 761, 799, 805, 872, 876, 904, 946, 972, 985, 1011, 1072, 1095, 1106, 1162, 1174, 1190, 1242, 1274, 1291, 1308, 1332, 1402, 1450, 1468, 1472, 1487, 1535, 1678, 1766, 1845, 3043, 3079, 3117, 3121, 3139, 3153, 3164, 3183, 3215
Zero-point energy: 99.7 kcal/mol
Entropy at 298.15 K (vibrations below 60 cm^-1 counted as 60): 472.4 J/(mol K)
Rotational constants (GHz): 1.358, 0.622, 0.469

### CC(=O)/C=N/OC(=O)CCC(=O)O, C7H9NO5

Harmonic vibrations (cm^-1): 17, 29, 40, 71, 84, 93, 97, 150, 200, 246, 261, 284, 316, 402, 492, 513, 544, 554, 580, 594, 639, 650, 703, 826, 828, 919, 953, 961, 976, 1008, 1036, 1054, 1081, 1139, 1174, 1226, 1262, 1265, 1326, 1341, 1401, 1409, 1439, 1459, 1465, 1468, 1477, 1656, 1756, 1818, 1852, 3059, 3069, 3077, 3123, 3132, 3134, 3155, 3174, 3772
Zero-point energy: 102.7 kcal/mol
Entropy at 298.15 K (vibrations below 60 cm^-1 counted as 60): 501.5 J/(mol K)
Rotational constants (GHz): 2.281, 0.277, 0.271

### CC(=O)/C=N/OC(=O)C[N+](=O)[O-], C5H6N2O5

Harmonic vibrations (cm^-1): 35, 55, 63, 92, 109, 128, 146, 187, 265, 274, 323, 406, 454, 499, 565, 575, 589, 618, 668, 777, 828, 905, 952, 955, 990, 1015, 1032, 1053, 1199, 1259, 1280, 1344, 1365, 1408, 1411, 1460, 1468, 1480, 1625, 1662, 1761, 1854, 3054, 3120, 3125, 3167, 3174, 3192
Zero-point energy: 77.1 kcal/mol
Entropy at 298.15 K (vibrations below 60 cm^-1 counted as 60): 464.5 J/(mol K)
Rotational constants (GHz): 1.454, 0.623, 0.480